Bonds broken and formed, computed (isolated molecules, 298.15 K, bond dissociation enthalpies in kJ/mol, from a machine-learned potential, ±1.9 kJ/mol)

C=CCC1C=COC1 + Br -> BrC1C=COC1 + C=CC
Broken: C-C in C=CCC1C=COC1 240.3, Br-H in Br 364.7
Formed: C-Br in BrC1C=COC1 229.6, C-H in C=CC 365.6
ΔH = 605.0 - 595.2 = 9.8 kJ/mol

NC(=O)C1CCC(F)C1 + [H][H] -> FC1CCCC1 + NC=O
Broken: C-C in NC(=O)C1CCC(F)C1 355.5, H-H in [H][H] 435.4
Formed: C-H in FC1CCCC1 404.0, C-H in NC=O 392.6
ΔH = 790.9 - 796.6 = -5.7 kJ/mol

N=CCCN + Br -> N=CC(Br)CN + [H][H]
Broken: C-H in N=CCCN 373.5, Br-H in Br 364.7
Formed: C-Br in N=CC(Br)CN 254.1, H-H in [H][H] 435.4
ΔH = 738.2 - 689.5 = 48.7 kJ/mol

O=CCC=CS + [H][H] -> C=CCC=O + S
Broken: C-S in O=CCC=CS 364.8, H-H in [H][H] 435.4
Formed: C-H in C=CCC=O 464.3, S-H in S 380.5
ΔH = 800.2 - 844.8 = -44.6 kJ/mol

NC(=O)CC#CCS + Cl -> NC(=O)CC#CCl + CS
Broken: C-C in NC(=O)CC#CCS 492.1, Cl-H in Cl 431.1
Formed: C-Cl in NC(=O)CC#CCl 459.0, C-H in CS 396.7
ΔH = 923.2 - 855.7 = 67.5 kJ/mol

C#CC(Cl)CO + O -> C#CC(O)CO + Cl
Broken: C-Cl in C#CC(Cl)CO 303.2, O-H in O 496.4
Formed: C-O in C#CC(O)CO 354.2, Cl-H in Cl 431.1
ΔH = 799.6 - 785.3 = 14.3 kJ/mol